Bonds broken and formed (computed, gas phase, 298.15 K, bond dissociation enthalpies in kJ/mol, ±2 kJ/mol):

C#CC1CCCC(N)C1 + hydrogen bromide, Br → NBr + ethynylcyclohexane, C#CC1CCCCC1; broken N-C in C#CC1CCCC(N)C1 362, Br-H in hydrogen bromide, Br 365; formed N-Br in NBr 218, C-H in ethynylcyclohexane, C#CC1CCCCC1 414; ΔH 727 - 632 = 95 kJ/mol